Conformers, calculated (isolated molecules, atoms numbered as in the SMILES, hydrogens last, ±0.4 kJ/mol):

C=CC(=O)/C=C/[C@@H](O)c1ccc(C(F)(F)F)cc1

| conformer | shape | ΔE (kJ/mol) |
| --- | --- | --- |
| 1 | C1-C2-C3-O4 -177°; C2-C3-C5-C6 -176°; C5-C6-C7-O8 -2°; C6-C7-O8-H25 175°; C6-C7-C9-C10 -69° | 0.0 |
| 2 | C1-C2-C3-O4 -1°; C2-C3-C5-C6 -178°; C5-C6-C7-O8 -2°; C6-C7-O8-H25 175°; C6-C7-C9-C10 -69° | 0.0 |
| 3 | C1-C2-C3-O4 0°; C2-C3-C5-C6 -177°; C5-C6-C7-O8 -3°; C6-C7-O8-H25 175°; C6-C7-C9-C10 112° | 0.2 |
| 4 | C1-C2-C3-O4 -3°; C2-C3-C5-C6 -1°; C5-C6-C7-O8 122°; C6-C7-O8-H25 -59°; C6-C7-C9-C10 64° | 2.1 |
| 5 | C1-C2-C3-O4 -2°; C2-C3-C5-C6 -3°; C5-C6-C7-O8 121°; C6-C7-O8-H25 -57°; C6-C7-C9-C10 69° | 2.1 |

C=CC(=O)/C=C/[C@@H](O)c1ccc([N+](=O)[O-])cc1

| conformer | shape | ΔE (kJ/mol) |
| --- | --- | --- |
| 1 | C1-C2-C3-O4 -176°; C2-C3-C5-C6 -176°; C5-C6-C7-O8 -2°; C6-C7-O8-H24 178°; C6-C7-C9-C10 109° | 0.0 |
| 2 | C1-C2-C3-O4 0°; C2-C3-C5-C6 -179°; C5-C6-C7-O8 -1°; C6-C7-O8-H24 177°; C6-C7-C9-C10 -68° | 0.4 |
| 3 | C1-C2-C3-O4 -1°; C2-C3-C5-C6 -1°; C5-C6-C7-O8 122°; C6-C7-O8-H24 -57°; C6-C7-C9-C10 70° | 1.8 |
| 4 | C1-C2-C3-O4 -1°; C2-C3-C5-C6 -179°; C5-C6-C7-O8 123°; C6-C7-O8-H24 -54°; C6-C7-C9-C10 69° | 2.4 |
| 5 | C1-C2-C3-O4 176°; C2-C3-C5-C6 173°; C5-C6-C7-O8 -9°; C6-C7-O8-H24 -62°; C6-C7-C9-C10 -103° | 2.9 |

C=CC(=O)/C=C\[C@@H](O)c1ccc([N+](=O)[O-])cc1

| conformer | shape | ΔE (kJ/mol) |
| --- | --- | --- |
| 1 | C1-C2-C3-O4 170°; C2-C3-C5-C6 152°; C5-C6-C7-O8 79°; C6-C7-O8-H24 -69°; C6-C7-C9-C10 -115°; hydrogen bond O8-H···O4 2.01 Å | 0.0 |
| 2 | C1-C2-C3-O4 1°; C2-C3-C5-C6 158°; C5-C6-C7-O8 74°; C6-C7-O8-H24 -70°; C6-C7-C9-C10 -120°; hydrogen bond O8-H···O4 1.95 Å | 0.2 |
| 3 | C1-C2-C3-O4 2°; C2-C3-C5-C6 -165°; C5-C6-C7-O8 143°; C6-C7-O8-H24 -179°; C6-C7-C9-C10 -80° | 4.7 |
| 4 | C1-C2-C3-O4 -1°; C2-C3-C5-C6 -158°; C5-C6-C7-O8 -63°; C6-C7-O8-H24 62°; C6-C7-C9-C10 39°; hydrogen bond O8-H···O4 1.84 Å | 5.5 |

C=C[C@@H](O)/C=C/C(=O)B(O)O

| conformer | shape | ΔE (kJ/mol) |
| --- | --- | --- |
| 1 | C1-C2-C3-O4 120°; C2-C3-O4-H16 -50°; C2-C3-C5-C6 111°; C5-C6-C7-O8 -177°; C6-C7-B9-O10 2°; hydrogen bond O11-H···O8 2.15 Å | 0.0 |
| 2 | C1-C2-C3-O4 -6°; C2-C3-O4-H16 -59°; C2-C3-C5-C6 -124°; C5-C6-C7-O8 0°; C6-C7-B9-O10 0°; hydrogen bond O11-H···O8 2.24 Å | 3.6 |
| 3 | C1-C2-C3-O4 125°; C2-C3-O4-H16 173°; C2-C3-C5-C6 120°; C5-C6-C7-O8 -2°; C6-C7-B9-O10 -179°; hydrogen bond O10-H···O8 2.26 Å | 6.0 |
| 4 | C1-C2-C3-O4 120°; C2-C3-O4-H16 66°; C2-C3-C5-C6 14°; C5-C6-C7-O8 8°; C6-C7-B9-O10 4°; hydrogen bond O11-H···O8 2.23 Å | 23.4 |

C=C[C@@H](O)/C=C\C(=O)B(O)O

| conformer | shape | ΔE (kJ/mol) |
| --- | --- | --- |
| 1 | C1-C2-C3-O4 -10°; C2-C3-O4-H16 -59°; C2-C3-C5-C6 86°; C5-C6-C7-O8 -16°; C6-C7-B9-O10 2°; hydrogen bond O11-H···O8 2.25 Å | 0.0 |
| 2 | C1-C2-C3-O4 124°; C2-C3-O4-H16 -55°; C2-C3-C5-C6 88°; C5-C6-C7-O8 -7°; C6-C7-B9-O10 -179°; hydrogen bond O10-H···O8 2.24 Å | 2.0 |
| 3 | C1-C2-C3-O4 -132°; C2-C3-O4-H16 66°; C2-C3-C5-C6 -79°; C5-C6-C7-O8 -10°; C6-C7-B9-O10 1°; hydrogen bond O4-H···O8 1.81 Å; hydrogen bond O11-H···O8 2.25 Å | 2.9 |

C=C[C@@H](O)/C=C/C(=O)C(C)=O

| conformer | shape | ΔE (kJ/mol) |
| --- | --- | --- |
| 1 | C1-C2-C3-O4 6°; C2-C3-O4-H16 59°; C2-C3-C5-C6 -129°; C5-C6-C7-O8 1°; C6-C7-C9-C10 -174° | 0.0 |
| 2 | C1-C2-C3-O4 -116°; C2-C3-O4-H16 50°; C2-C3-C5-C6 -124°; C5-C6-C7-O8 0°; C6-C7-C9-C10 -175° | 0.4 |
| 3 | C1-C2-C3-O4 -8°; C2-C3-O4-H16 -59°; C2-C3-C5-C6 -123°; C5-C6-C7-O8 1°; C6-C7-C9-C10 180° | 0.5 |
| 4 | C1-C2-C3-O4 -4°; C2-C3-O4-H16 178°; C2-C3-C5-C6 115°; C5-C6-C7-O8 0°; C6-C7-C9-C10 -179° | 1.2 |
| 5 | C1-C2-C3-O4 0°; C2-C3-O4-H16 -177°; C2-C3-C5-C6 -117°; C5-C6-C7-O8 0°; C6-C7-C9-C10 176° | 1.3 |